Reaction enthalpies from bond strengths, computed (gas phase, 298.15 K, bond dissociation enthalpies in kJ/mol, ±3 kJ/mol)

CN(c1nccc(CN)n1)c1nnc[nH]1 + methane, C -> CN(C)c1nnc[nH]1 + NCc1ccncn1
Broken: N-C in CN(c1nccc(CN)n1)c1nnc[nH]1 399.6, C-H in methane, C 438.0
Formed: N-C in CN(C)c1nnc[nH]1 287.6, C-H in NCc1ccncn1 454.0
ΔH = 837.6 - 741.6 = 96.0 kJ/mol

CN(c1ncn[nH]1)C1COC2COCCC2C1 + chlorine, ClCl -> hydrogen chloride, Cl + CN(c1nc(Cl)n[nH]1)C1COC2COCCC2C1
Broken: H-C in CN(c1ncn[nH]1)C1COC2COCCC2C1 502.1, Cl-Cl in chlorine, ClCl 242.0
Formed: H-Cl in hydrogen chloride, Cl 431.1, C-Cl in CN(c1nc(Cl)n[nH]1)C1COC2COCCC2C1 408.5
ΔH = 744.1 - 839.6 = -95.5 kJ/mol